Isomers (calculated, gas phase, 298.15 K, machine-learned potential, ±0.2 kcal/mol)

**C10H19NO3**

isomer	enthalpy above the lowest of these (kcal/mol)
C[C@]1(O)O[C@H]2CCNC[C@H]2[C@H]1CCO	0.0
C[C@]1(O)O[C@H]2CCNC[C@H]2[C@@H]1CCO	2.2
C[C@]1(O)O[C@H]2CCNC[C@@H]2[C@@H]1CCO	5.0
C[C@]1(O)O[C@H]2CCNC[C@@H]2[C@H]1CCO	1.2

**C9H11NO3**

isomer	enthalpy above the lowest of these (kcal/mol)
CC(=O)C/C=C/C=C/C=C\[N+](=O)[O-]	1.8
CC(=O)C/C=C/C=C\C=C/[N+](=O)[O-]	4.3
CC(=O)C/C=C/C=C/C=C/[N+](=O)[O-]	0.0
CC(=O)C/C=C/C=C\C=C\[N+](=O)[O-]	1.3

**C12H15NO3**

isomer	enthalpy above the lowest of these (kcal/mol)
COCCC(=O)O/N=C/c1ccc(C)cc1	0.0
COCCC(=O)O/N=C\c1ccc(C)cc1	2.0

**C8H9NO**

isomer	enthalpy above the lowest of these (kcal/mol)
C#Cc1ccc(N(C)C)o1	65.2
CC(=O)c1ccc(C)cn1	0.0